Calculated conformers (isolated molecules, atoms numbered as in the SMILES, hydrogens last, ±0.4 kJ/mol)

**CC(=O)[C@@H](O)[C@H](Cl)c1c(/C=C/Nc2nnoc2NN)noc1O**

conformer,shape,relative energy (kJ/mol)
1,C1-C2-C4-O5 -177°; C2-C4-O5-H28 1°; C2-C4-C6-Cl7 -56°; C4-C6-C8-C9 -128°; C8-C9-C10-C11 34°; hydrogen bond O5-H···O3 1.91 Å; hydrogen bond O23-H···O5 1.77 Å,0.0
2,C1-C2-C4-O5 4°; C2-C4-O5-H28 76°; C2-C4-C6-Cl7 -68°; C4-C6-C8-C9 -157°; C8-C9-C10-C11 153°; hydrogen bond O23-H···O5 1.75 Å,14.3
3,C1-C2-C4-O5 -35°; C2-C4-O5-H28 174°; C2-C4-C6-Cl7 -177°; C4-C6-C8-C9 -162°; C8-C9-C10-C11 -15°; hydrogen bond O23-H···O3 1.72 Å,20.4
4,C1-C2-C4-O5 156°; C2-C4-O5-H28 18°; C2-C4-C6-Cl7 75°; C4-C6-C8-C9 75°; C8-C9-C10-C11 -163°; hydrogen bond O5-H···O3 1.98 Å,22.5

**CC(=O)[C@@H](O)[C@H](Cl)c1c(/C=C\Nc2nnoc2NN)noc1O**

conformer,shape,relative energy (kJ/mol)
1,C1-C2-C4-O5 -179°; C2-C4-O5-H28 5°; C2-C4-C6-Cl7 -54°; C4-C6-C8-C9 -145°; C8-C9-C10-C11 179°; hydrogen bond O5-H···O3 1.91 Å; hydrogen bond N12-H···N20 1.90 Å; hydrogen bond O23-H···O5 1.69 Å,0.0
2,C1-C2-C4-O5 -33°; C2-C4-O5-H28 174°; C2-C4-C6-Cl7 -176°; C4-C6-C8-C9 -168°; C8-C9-C10-C11 179°; hydrogen bond N12-H···N20 1.90 Å; hydrogen bond O23-H···O3 1.70 Å,17.0
3,C1-C2-C4-O5 174°; C2-C4-O5-H28 8°; C2-C4-C6-Cl7 83°; C4-C6-C8-C9 -80°; C8-C9-C10-C11 -175°; hydrogen bond O5-H···O3 1.94 Å; hydrogen bond N12-H···N20 2.01 Å,22.9
4,C1-C2-C4-O5 -177°; C2-C4-O5-H28 -7°; C2-C4-C6-Cl7 81°; C4-C6-C8-C9 107°; C8-C9-C10-C11 -170°; hydrogen bond O5-H···O3 1.87 Å; hydrogen bond N12-H···N20 1.97 Å; hydrogen bond O23-H···O5 1.84 Å,24.1

**C#CN1CC[C@@H](OC)C1**

conformer,shape,relative energy (kJ/mol)
1,C5-C6-O7-C8 -169°,0.0
2,C5-C6-O7-C8 -78°,1.0
3,C5-C6-O7-C8 -172°,2.8
4,C5-C6-O7-C8 -174°,3.9
5,C5-C6-O7-C8 -79°,4.1

**CN(C)CC(=O)OC(=O)CCC(=O)O**

conformer,shape,relative energy (kJ/mol)
1,C1-N2-C4-C5 -73°; N2-C4-C5-O6 142°; C4-C5-O7-C8 -37°; C5-O7-C8-O9 -32°; O7-C8-C10-C11 172°,0.0
2,C1-N2-C4-C5 75°; N2-C4-C5-O6 -143°; C4-C5-O7-C8 36°; C5-O7-C8-O9 33°; O7-C8-C10-C11 -176°,0.1
3,C1-N2-C4-C5 -163°; N2-C4-C5-O6 -143°; C4-C5-O7-C8 37°; C5-O7-C8-O9 33°; O7-C8-C10-C11 -175°,4.7
4,C1-N2-C4-C5 -74°; N2-C4-C5-O6 144°; C4-C5-O7-C8 -42°; C5-O7-C8-O9 -25°; O7-C8-C10-C11 -113°,7.3
5,C1-N2-C4-C5 -167°; N2-C4-C5-O6 9°; C4-C5-O7-C8 82°; C5-O7-C8-O9 5°; O7-C8-C10-C11 153°,7.4